Isomers (calculated, isolated molecules, 298.15 K)

**C10H12O3 (±2 kJ/mol)**

isomer	relative enthalpy (kJ/mol)
COC(=O)OCc1ccc(C)cc1	0
CC#CCOCOCc1ccco1	339
O=CCOCOCc1ccccc1	146

**C9H12N2O3S (±3 kJ/mol)**

isomer	relative enthalpy (kJ/mol)
COC(=O)[C@H]1CC[C@@H](Oc2nncs2)C1	110
O=S(=O)(Nc1cccnc1)C1(CO)CC1	161
Cc1cc(OCS)c(C(=O)OCN)cn1	56
CCNS(=O)(=O)c1cccc(C(N)=O)c1	0
CCS(=O)(=O)c1cncc(C(=O)NC)c1	50

**C11H14OS (±1 kJ/mol)**

isomer	relative enthalpy (kJ/mol)
S[C@H]1CCC[C@H](c2ccccc2)O1	0
S[C@H]1CCC[C@@H](c2ccccc2)O1	2

**C12H14N2O3S (±1.2 kJ/mol)**

isomer	relative enthalpy (kJ/mol)
CO/C(CS(C)(=O)=O)=N/Cc1ccc(C#N)cc1	0
CO/C(CS(C)(=O)=O)=N\Cc1ccc(C#N)cc1	10

**C5H9NO3 (±1.7 kJ/mol)**

isomer	relative enthalpy (kJ/mol)
O=C[C@H]1CN(O)CCO1	257
O=C(O)[C@H]1CCN(O)C1	130
O=C(O)[C@H]1CNCCO1	43
O=[N+]([O-])COCC1CC1	418
O=C(O)N1CCOCC1	0
O=CN1CCO[C@H](O)C1	45
C=C(C)COC[N+](=O)[O-]	380
O=[N+]([O-])OCC1CCC1	478

**C13H16O (±3 kJ/mol)**

isomer	relative enthalpy (kJ/mol)
C=Cc1cccc(C=O)c1C(C)(C)C	71
C=C[C@H]1CCC[C@@H](c2ccccc2)O1	29
CC(C)/C=C/C(=O)Cc1ccccc1	0

**C7H10N2O (±0.8 kJ/mol)**

isomer	relative enthalpy (kJ/mol)
C=CO[C@H](/C=C/C#N)CN	2
C=CO[C@H](/C=C\C#N)CN	0

**C7H15NO4S (±2 kJ/mol)**

isomer	relative enthalpy (kJ/mol)
CC(=O)OCNS(=O)(=O)CC(C)C	17
C[C@H](CS(C)(=O)=O)OC(=O)CCN	37
CC(C)[C@H](N)C(=O)OCS(C)(=O)=O	61
COC(=O)CS(=O)(=O)NCC(C)C	46
COC(CNC(C)=O)(OC)[S@](C)=O	151
CC(C)(C)CS(=O)(=O)NCC(=O)O	0